## Computed bond dissociation enthalpies (gas phase, 298.15 K, some bonds left out, machine-learned potential, ±0.5 kcal/mol)

### CN(C)C12CCC1CC2

bond	radicals formed	bond dissociation enthalpy (kcal/mol)
C-N	methyl radical, [CH3] + C[N]C12CCC1CC2	77.3
C-N	C[N]C + C1CC2CC[C]12	88.0
C-H	[CH2]N(C)C12CCC1CC2 + hydrogen atom, [H]	92.2
C-H	CN(C)C12C[CH]C1CC2 + hydrogen atom, [H]	98.9
C-H	CN(C)C12[CH]CC1CC2 + hydrogen atom, [H]	99.2
C-H	CN(C)C12CC[C]1CC2 + hydrogen atom, [H]	104.3

### CN(C)C1C(S)Cc2nc(C(F)F)[nH]c2CC1(F)C(=O)O

bond	radicals formed	bond dissociation enthalpy (kcal/mol)
C-S	CN(C)C1[CH]Cc2nc(C(F)F)[nH]c2CC1(F)C(=O)O + sulfanyl radical, [SH]	71.0
C-N	C[N]C + O=C(O)C1(F)[CH]C(S)Cc2nc(C(F)F)[nH]c2C1	76.3
C-N	methyl radical, [CH3] + C[N]C1C(S)Cc2nc(C(F)F)[nH]c2CC1(F)C(=O)O	78.7
C-C	CN(C)C1[C](F)Cc2[nH]c(C(F)F)nc2CC1S + O=[C]O	86.8
C-H	CN(C)C1C(S)Cc2nc(C(F)F)[nH]c2[CH]C1(F)C(=O)O + hydrogen atom, [H]	86.9
S-H	CN(C)C1C([S])Cc2nc(C(F)F)[nH]c2CC1(F)C(=O)O + hydrogen atom, [H]	87.0
C-H	CN(C)C1[C](S)Cc2nc(C(F)F)[nH]c2CC1(F)C(=O)O + hydrogen atom, [H]	91.5
C-H	CN(C)C1C(S)[CH]c2nc(C(F)F)[nH]c2CC1(F)C(=O)O + hydrogen atom, [H]	92.8
C-H	[CH2]N(C)C1C(S)Cc2nc(C(F)F)[nH]c2CC1(F)C(=O)O + hydrogen atom, [H]	93.4
C-H	CN(C)[C]1C(S)Cc2nc(C(F)F)[nH]c2CC1(F)C(=O)O + hydrogen atom, [H]	93.4
N-H	CN(C)C1C(S)CC2=C(CC1(F)C(=O)O)[N]C(C(F)F)=N2 + hydrogen atom, [H]	94.4
C-H	CN(C)C1C(S)Cc2nc([C](F)F)[nH]c2CC1(F)C(=O)O + hydrogen atom, [H]	99.0
C-F	CN(C)C1[C](C(=O)O)Cc2[nH]c(C(F)F)nc2CC1S + fluorine atom, [F]	99.7
O-H	CN(C)C1C(S)Cc2nc(C(F)F)[nH]c2CC1(F)C([O])=O + hydrogen atom, [H]	102.3
C-F	CN(C)C1C(S)Cc2nc([CH]F)[nH]c2CC1(F)C(=O)O + fluorine atom, [F]	107.6
C-O	CN(C)C1C(S)Cc2nc(C(F)F)[nH]c2CC1(F)[C]=O + hydroxyl radical, [OH]	110.2
C-C	CN(C)C1C(S)Cc2n[c][nH]c2CC1(F)C(=O)O + F[CH]F	110.7

### CN(C)C1CC(Cl)C1

bond	radicals formed	bond dissociation enthalpy (kcal/mol)
C-N	methyl radical, [CH3] + C[N]C1CC(Cl)C1	79.3
C-N	C[N]C + ClC1C[CH]C1	82.9
C-Cl	CN(C)C1C[CH]C1 + chlorine atom, [Cl]	86.9
C-H	CN(C)[C]1CC(Cl)C1 + hydrogen atom, [H]	92.7
C-H	[CH2]N(C)C1CC(Cl)C1 + hydrogen atom, [H]	93.2
C-H	CN(C)C1C[C](Cl)C1 + hydrogen atom, [H]	97.4
C-H	CN(C)C1[CH]C(Cl)C1 + hydrogen atom, [H]	102.0

### CN(C)C1CC(F)CCC1NN

bond	radicals formed	bond dissociation enthalpy (kcal/mol)
N-N	CN(C)C1CC(F)CCC1[NH] + amino radical, [NH2]	64.9
C-N	CN(C)C1[CH]CCC(F)C1 + [NH]N	69.1
C-N	methyl radical, [CH3] + C[N]C1CC(F)CCC1NN	76.8
C-N	C[N]C + NNC1[CH]CC(F)CC1	79.6
N-H	CN(C)C1CC(F)CCC1[N]N + hydrogen atom, [H]	80.3
N-H	CN(C)C1CC(F)CCC1N[NH] + hydrogen atom, [H]	81.1
C-H	CN(C)C1CC(F)CC[C]1NN + hydrogen atom, [H]	90.8
C-H	[CH2]N(C)C1CC(F)CCC1NN + hydrogen atom, [H]	92.1
C-H	CN(C)[C]1CC(F)CCC1NN + hydrogen atom, [H]	93.7
C-H	CN(C)C1C[C](F)CCC1NN + hydrogen atom, [H]	99.6
C-H	CN(C)C1CC(F)[CH]CC1NN + hydrogen atom, [H]	100.1
C-H	CN(C)C1CC(F)C[CH]C1NN + hydrogen atom, [H]	100.2
C-H	CN(C)C1[CH]C(F)CCC1NN + hydrogen atom, [H]	100.5
C-F	CN(C)C1C[CH]CCC1NN + fluorine atom, [F]	115.8

### CN(C)C1CC(NO)(N(C)C)Cc2ccccc21

bond	radicals formed	bond dissociation enthalpy (kcal/mol)
N-O	CN(C)C1CC([NH])(N(C)C)Cc2ccccc21 + hydroxyl radical, [OH]	64.3
C-N	C[N]C + CN(C)C1(NO)C[CH]c2ccccc2C1	65.9
C-N	CN(C)[C]1Cc2ccccc2C(N(C)C)C1 + [NH]O	66.3
O-H	CN(C)C1CC(N[O])(N(C)C)Cc2ccccc21 + hydrogen atom, [H]	74.8
C-N	CN(C)C1C[C](NO)Cc2ccccc21 + C[N]C	75.3
C-N	C[N]C1(NO)Cc2ccccc2C(N(C)C)C1 + methyl radical, [CH3]	77.3
C-N	methyl radical, [CH3] + C[N]C1CC(NO)(N(C)C)Cc2ccccc21	78.1
N-H	CN(C)C1CC([N]O)(N(C)C)Cc2ccccc21 + hydrogen atom, [H]	81.3
C-H	CN(C)[C]1CC(NO)(N(C)C)Cc2ccccc21 + hydrogen atom, [H]	83.0
C-H	CN(C)C1CC(NO)(N(C)C)[CH]c2ccccc21 + hydrogen atom, [H]	87.7
C-H	[CH2]N(C)C1CC(NO)(N(C)C)Cc2ccccc21 + hydrogen atom, [H]	91.1
C-H	[CH2]N(C)C1(NO)Cc2ccccc2C(N(C)C)C1 + hydrogen atom, [H]	93.7
C-H	CN(C)C1[CH]C(NO)(N(C)C)Cc2ccccc21 + hydrogen atom, [H]	98.8
C-H	CN(C)C1CC(NO)(N(C)C)Cc2[c]cccc21 + hydrogen atom, [H]	112.3
C-H	CN(C)C1CC(NO)(N(C)C)Cc2c[c]ccc21 + hydrogen atom, [H]	112.4
C-H	CN(C)C1CC(NO)(N(C)C)Cc2cc[c]cc21 + hydrogen atom, [H]	112.5
C-H	CN(C)C1CC(NO)(N(C)C)Cc2ccc[c]c21 + hydrogen atom, [H]	113.1

### CN(C)C1CC1(O)Cl

bond	radicals formed	bond dissociation enthalpy (kcal/mol)
C-N	methyl radical, [CH3] + C[N]C1CC1(O)Cl	76.2
C-Cl	CN(C)C1C[C]1O + chlorine atom, [Cl]	89.3
C-N	C[N]C + OC1(Cl)[CH]C1	90.1
C-H	[CH2]N(C)C1CC1(O)Cl + hydrogen atom, [H]	93.7
C-H	CN(C)[C]1CC1(O)Cl + hydrogen atom, [H]	97.3
C-O	CN(C)C1C[C]1Cl + hydroxyl radical, [OH]	102.7
C-H	CN(C)C1[CH]C1(O)Cl + hydrogen atom, [H]	109.2